Bond lengths and angles (computed, gas phase, atoms numbered as in the SMILES, hydrogens last):

**C=C(/C=C/Cl)[Si](C)(C)C**

bond    length (Å)
C1=C2   1.347
C2-C3   1.464
C3=C4   1.335
C4-Cl5  1.724
C2-Si6  1.884
Si6-C7  1.869
Si6-C8  1.869
Si6-C9  1.866

angle      value (degrees)
C1-C2-C3   117.2
C1-C2-Si6  119.4
C3-C2-Si6  123.4
C2-C3-C4   124.7
C3-C4-Cl5  122.2
C2-Si6-C7  110.2
C2-Si6-C8  110.0
C2-Si6-C9  108.5
C7-Si6-C8  110.4
C7-Si6-C9  108.9
C8-Si6-C9  108.8

**C=C(/C=C\Cl)[Si](C)(C)C**

bond    length (Å)
C1=C2   1.341
C2-C3   1.473
C3=C4   1.334
C4-Cl5  1.726
C2-Si6  1.877
Si6-C7  1.865
Si6-C8  1.870
Si6-C9  1.866

angle      value (degrees)
C1-C2-C3   120.9
C1-C2-Si6  121.8
C3-C2-Si6  117.2
C2-C3-C4   127.8
C3-C4-Cl5  124.6
C2-Si6-C7  109.6
C2-Si6-C8  108.7
C2-Si6-C9  108.5
C7-Si6-C8  110.1
C7-Si6-C9  110.5
C8-Si6-C9  109.5